Reaction energies (computed, isolated molecules, 298.15 K, machine-learned potential, ±0.8 kcal/mol):

reaction                                                                                        type                                             heat of reaction (kcal/mol)  ΔG (kcal/mol)
CC(C)(C)c1ccc(N)cc1 + ClCl -> CC(C)(CCl)c1ccc(N)cc1 + Cl                                        chlorination of a saturated carbon               -29.0                        -28.4
CC(C)(C)c1ccc(N)cc1 + C -> CC(C)C + Cc1ccc(N)cc1                                                exchange of groups with methane                  3.2                          0.3
CC(C)(C)c1ccc(OS(=O)(=O)O)cc1 + ClCl -> CC(C)(C)c1ccc(OS(=O)(=O)O)c(Cl)c1 + Cl                  chlorination of the aromatic ring                -28.4                        -27.4
CC(C)(C)c1ccc(OS(=O)(=O)O)cc1 + O[N+](=O)[O-] -> CC(C)(C)c1ccc(OS(=O)(=O)O)cc1[N+](=O)[O-] + O  nitration of the aromatic ring with nitric acid  -21.7                        -19.9
CC(C)(C)c1ccc(S(C)(=O)=O)cc1 + C -> CC + CC(C)c1ccc(S(C)(=O)=O)cc1                              exchange of groups with methane                  3.8                          2.1
CC(C)(C)c1ccc(S(C)(=O)=O)cc1 + O[N+](=O)[O-] -> CC(C)(C)c1ccc(S(C)(=O)=O)c([N+](=O)[O-])c1 + O  nitration of the aromatic ring with nitric acid  -23.6                        -21.8
CC(C)c1ccc(CC(=O)O)cc1 + C -> CCC + Cc1ccc(CC(=O)O)cc1                                          exchange of groups with methane                  3.8                          1.2
CC(C)c1ccc(CC(=O)O)cc1 -> Cc1ccc(C(C)C)cc1 + O=C=O                                              loss of carbon dioxide                           -8.0                         -19.2
CC(C)c1ccc(CO)cc1 + O[N+](=O)[O-] -> CC(C)c1ccc(CO)cc1[N+](=O)[O-] + O                          nitration of the aromatic ring with nitric acid  -27.5                        -25.8
CC(C)c1ccc(CO)cc1 + ClCl -> CC(C)(Cl)c1ccc(CO)cc1 + Cl                                          chlorination of a saturated carbon               -31.1                        -29.8
CC(C)c1ccc(F)cc1 + C -> CCC + Cc1ccc(F)cc1                                                      exchange of groups with methane                  3.8                          1.4
CC(C)c1ccc(F)cc1 + O[N+](=O)[O-] -> CC(C)c1ccc(F)cc1[N+](=O)[O-] + O                            nitration of the aromatic ring with nitric acid  -26.3                        -24.7